Relaxed molecules: calculated positions (Å); atoms in no particular order

26
C10H14OS
H -3.901 -1.166 1.294
H -0.539 1.570 -1.031
C 1.288 1.073 -2.796
H 0.771 1.888 -3.297
H 1.989 -0.821 4.463
H 2.113 0.736 -3.417
C 1.017 0.104 1.313
C -1.185 -0.708 0.542
H 2.876 0.229 3.227
C 2.006 -0.362 3.486
C 0.993 -0.523 2.622
C 1.597 1.425 -1.325
H 2.420 0.812 -0.955
O -1.310 -1.682 1.251
C 0.291 0.013 -2.282
H -4.754 -0.921 -0.251
H 0.141 -1.129 2.887
H 1.774 2.465 -1.061
H -0.641 -0.132 -2.822
H 1.895 0.709 1.114
C 0.079 0.057 0.345
H 0.781 -0.949 -2.132
H -3.548 -2.224 -0.085
S -2.574 -0.052 -0.361
C -3.817 -1.215 0.214
C 0.236 0.802 -0.945

SMILES: C=C/C=C(\C(=O)SC)C1CCC1

24
C5H14N3PS
N -0.067 -0.145 0.792
C -2.472 -0.207 1.861
H 1.800 2.540 -1.926
H -1.252 -2.614 3.285
H 2.574 0.417 -0.871
N 0.656 0.779 -1.598
H 0.680 -0.830 -2.917
H 1.804 0.473 -3.360
C 0.814 0.247 -2.943
P -0.725 -0.446 2.373
H -0.653 0.044 -0.012
C 1.255 -0.113 0.544
H 0.331 -2.611 2.493
H -2.737 -0.801 0.985
C -0.701 -2.277 2.405
H 0.678 2.580 -0.546
H -3.112 -0.509 2.690
N 1.597 0.171 -0.750
C 0.811 2.230 -1.567
H 0.050 2.681 -2.200
H -1.153 -2.705 1.510
S 2.426 -0.438 1.677
H 0.057 0.691 -3.586
H -2.662 0.845 1.659

SMILES: CN(C)NC(=S)NP(C)C

32
C13H18Si
C 1.781 3.003 -1.265
H 3.737 -0.488 -1.653
H 2.269 3.537 -2.082
C 1.028 0.321 -0.093
H -1.186 -2.065 3.490
H -5.169 -2.010 1.916
C -2.353 -0.576 0.688
H 0.133 -1.690 -0.412
H -2.014 0.031 -0.141
C 0.778 -1.143 0.277
H 1.059 -0.427 -3.225
H 4.200 0.882 -0.643
H 2.262 3.306 -0.334
C -1.887 -1.751 2.727
H 0.741 3.328 -1.228
C 0.016 -0.604 1.542
H 0.003 0.980 -3.104
H 4.202 1.037 -2.401
C -4.129 -1.723 1.845
H 1.538 1.100 -3.967
H -4.386 -0.628 0.016
C -3.225 -2.125 2.820
Si 1.892 1.156 -1.510
C 1.045 0.657 -3.099
H 0.534 -0.840 2.473
C -1.433 -0.976 1.661
H 0.117 1.758 1.351
C 3.674 0.597 -1.555
H -3.557 -2.727 3.654
C 0.354 0.765 0.987
C -3.688 -0.946 0.778
H 1.665 -1.739 0.491

SMILES: C[Si](C)(C)C1=C[C@@H](c2ccccc2)C1

22
C7H10O5
H -2.260 -0.540 1.300
C 0.221 -0.451 1.797
H -2.147 -1.844 0.115
O 2.312 0.800 -0.894
O 4.322 0.293 -0.128
H 3.272 -1.431 1.339
C 2.473 -0.912 0.816
O -0.486 0.479 -1.057
H 1.926 -1.630 0.205
C 3.137 0.105 -0.099
C -1.523 0.054 -0.612
H -2.192 2.274 -1.805
H -0.443 0.060 2.487
C -2.721 1.377 -2.114
O -0.384 -1.364 0.972
H -2.239 0.955 -2.990
H -3.764 1.592 -2.312
C 1.536 -0.253 1.780
H 1.943 0.436 2.506
H 1.383 0.547 -0.766
C -1.640 -0.963 0.505
O -2.726 0.416 -1.044

SMILES: COC(=O)CO/C=C\CC(=O)O